**Bond dissociation enthalpy by substituent (calculated, gas phase, 298.15 K, from a machine-learned potential, ±0.02 eV)**

substituent	molecule	product	bond dissociation enthalpy (eV)
cyclopropyl	Oc1ccc(C2CC2)nc1	Oc1c[c]c(C2CC2)nc1 + [H]	4.834
ethyl	CCc1ccc(O)cn1	CCc1[c]cc(O)cn1 + [H]	4.877
benzyl	Oc1ccc(Cc2ccccc2)nc1	Oc1c[c]c(Cc2ccccc2)nc1 + [H]	4.887
vinyl	C=Cc1ccc(O)cn1	C=Cc1[c]cc(O)cn1 + [H]	4.888
bromo	Oc1ccc(Br)nc1	Oc1c[c]c(Br)nc1 + [H]	4.942
cyano	N#Cc1ccc(O)cn1	N#Cc1[c]cc(O)cn1 + [H]	4.959
methoxycarbonyl	COC(=O)c1ccc(O)cn1	COC(=O)c1[c]cc(O)cn1 + [H]	4.972
methylsulfonyl	CS(=O)(=O)c1ccc(O)cn1	CS(=O)(=O)c1[c]cc(O)cn1 + [H]	5.017

substituent	molecule	product	bond dissociation enthalpy (eV)
dimethylphosphino	CCc1cccc(P(C)C)c1	[CH2]C + CP(C)c1c[c]ccc1	4.414
phenyl	CCc1cccc(-c2ccccc2)c1	[CH2]C + [c]1cccc(-c2ccccc2)c1	4.432
acetamido	CCc1cccc(NC(C)=O)c1	[CH2]C + CC(=O)Nc1c[c]ccc1	4.437
chloromethyl	CCc1cccc(CCl)c1	[CH2]C + ClCc1c[c]ccc1	4.445
methylsulfinyl	CCc1cccc(S(C)=O)c1	[CH2]C + CS(=O)c1c[c]ccc1	4.449
nitrosooxy	CCc1cccc(ON=O)c1	[CH2]C + O=NOc1c[c]ccc1	4.450
nitrooxy	CCc1cccc(O[N+](=O)[O-])c1	[CH2]C + O=[N+]([O-])Oc1c[c]ccc1	4.471
cyano	CCc1cccc(C#N)c1	[CH2]C + N#Cc1c[c]ccc1	4.478

substituent	molecule	product	bond dissociation enthalpy (eV)
carbamoyl	COC(=O)C(C)(C)CC(N)=O	COC(=O)[C](C)CC(N)=O + [CH3]	3.429
hydroxymethyl	COC(=O)C(C)(C)CCO	COC(=O)[C](C)CCO + [CH3]	3.463
benzyl	COC(=O)C(C)(C)CCc1ccccc1	COC(=O)[C](C)CCc1ccccc1 + [CH3]	3.466
H	COC(=O)C(C)(C)C	COC(=O)[C](C)C + [CH3]	3.472
trifluoromethyl	COC(=O)C(C)(C)CC(F)(F)F	COC(=O)[C](C)CC(F)(F)F + [CH3]	3.474
aminomethyl	COC(=O)C(C)(C)CCN	COC(=O)[C](C)CCN + [CH3]	3.484
vinyl	C=CCC(C)(C)C(=O)OC	C=CC[C](C)C(=O)OC + [CH3]	3.493
formyl	COC(=O)C(C)(C)CC=O	COC(=O)[C](C)CC=O + [CH3]	3.510